# Calculated effects of one substituent (gas phase, 298.15 K, machine-learned potential, ±2 kJ/mol)

## Bond dissociation enthalpy

substituent: molecule, product, bond dissociation enthalpy (kJ/mol)
methyl: COC(=O)CC(C)(OC)OC, COC(=O)CC(C)([O])OC + [CH3], 351
carboxy: COC(=O)CC(OC)(OC)C(=O)O, COC(=O)CC([O])(OC)C(=O)O + [CH3], 351
silyl: COC(=O)CC([SiH3])(OC)OC, COC(=O)CC([O])([SiH3])OC + [CH3], 290
2-hydroxyethyl: COC(=O)CC(CCO)(OC)OC, COC(=O)CC([O])(CCO)OC + [CH3], 344
H: COC(=O)CC(OC)OC, COC(=O)CC([O])OC + [CH3], 348
methoxymethyl: COCC(CC(=O)OC)(OC)OC, COCC([O])(CC(=O)OC)OC + [CH3], 340
hydroxy: COC(=O)CC(O)(OC)OC, COC(=O)CC([O])(O)OC + [CH3], 376

methoxy: COc1ncc(CN)cn1, COc1n[c]c(CN)cn1 + [H], 443
carboxy: NCc1cnc(C(=O)O)nc1, NCc1[c]nc(C(=O)O)nc1 + [H], 446
ethyl: CCc1ncc(CN)cn1, CCc1n[c]c(CN)cn1 + [H], 441
methylsulfonyl: CS(=O)(=O)c1ncc(CN)cn1, CS(=O)(=O)c1n[c]c(CN)cn1 + [H], 448
fluoro: NCc1cnc(F)nc1, NCc1[c]nc(F)nc1 + [H], 450
tert-butyl: CC(C)(C)c1ncc(CN)cn1, CC(C)(C)c1n[c]c(CN)cn1 + [H], 438
cyclopropyl: NCc1cnc(C2CC2)nc1, NCc1[c]nc(C2CC2)nc1 + [H], 442
vinyl: C=Cc1ncc(CN)cn1, C=Cc1n[c]c(CN)cn1 + [H], 441
bromo: NCc1cnc(Br)nc1, NCc1[c]nc(Br)nc1 + [H], 447
methoxycarbonyl: COC(=O)c1ncc(CN)cn1, COC(=O)c1n[c]c(CN)cn1 + [H], 444
hydroxy: NCc1cnc(O)nc1, NCc1[c]nc(O)nc1 + [H], 449
cyano: N#Cc1ncc(CN)cn1, N#Cc1n[c]c(CN)cn1 + [H], 449

## Proton affinity

substituent: molecule, product, proton affinity (kJ/mol)
bromo: CCC(Br)CC=O, CCC(Br)CC=[OH+], 802
silyl: CCC([SiH3])CC=O, CCC([SiH3])CC=[OH+], 791
H: CCCCC=O, CCCCC=[OH+], 796
2-furyl: CCC(CC=O)c1ccco1, CCC(CC=[OH+])c1ccco1, 844
trifluoromethyl: CCC(CC=O)C(F)(F)F, CCC(CC=[OH+])C(F)(F)F, 776
isopropyl: CCC(CC=O)C(C)C, CCC(CC=[OH+])C(C)C, 806